# Computed conformers (isolated molecules, atoms numbered as in the SMILES, hydrogens last, ±0.1 kcal/mol)

## C=C[C@H]1C[C@H](C(N)=O)CC[C@H]1N(C)C

{"conformer": "1", "shape": "C1-C2-C3-C4 18°; C4-C5-C6-N7 122°; C5-C6-N7-H22 3°; C10-C11-N12-C13 -180°; C2 on C3 axial; C6 on C5 equatorial; N12 on C11 equatorial", "delta_e_kcal_per_mol": 0.00}
{"conformer": "2", "shape": "C1-C2-C3-C4 17°; C4-C5-C6-N7 -119°; C5-C6-N7-H22 -176°; C10-C11-N12-C13 179°; C2 on C3 axial; C6 on C5 equatorial; N12 on C11 equatorial", "delta_e_kcal_per_mol": 0.85}
{"conformer": "3", "shape": "C1-C2-C3-C4 111°; C4-C5-C6-N7 106°; C5-C6-N7-H22 -173°; C10-C11-N12-C13 -82°; C2 on C3 axial; C6 on C5 equatorial; N12 on C11 equatorial", "delta_e_kcal_per_mol": 1.64}
{"conformer": "4", "shape": "C1-C2-C3-C4 1°; C4-C5-C6-N7 118°; C5-C6-N7-H22 178°; C10-C11-N12-C13 30°; C2 on C3 axial; C6 on C5 equatorial; N12 on C11 equatorial", "delta_e_kcal_per_mol": 2.35}
{"conformer": "5", "shape": "C1-C2-C3-C4 -139°; C4-C5-C6-N7 -57°; C5-C6-N7-H22 -10°; C10-C11-N12-C13 -66°; C2 on C3 axial; C6 on C5 equatorial; N12 on C11 equatorial", "delta_e_kcal_per_mol": 2.69}

## C=C[C@H]1C[C@H](C(N)=O)CC[C@@H]1N(C)C

{"conformer": "1", "shape": "C1-C2-C3-C4 103°; C4-C5-C6-N7 49°; C5-C6-N7-H22 9°; C10-C11-N12-C13 67°; C2 on C3 equatorial; C6 on C5 axial; N12 on C11 equatorial", "delta_e_kcal_per_mol": 0.00}
{"conformer": "2", "shape": "C1-C2-C3-C4 16°; C4-C5-C6-N7 132°; C5-C6-N7-H22 1°; C10-C11-N12-C13 56°; C2 on C3 axial; C6 on C5 equatorial; N12 on C11 axial", "delta_e_kcal_per_mol": 1.28}
{"conformer": "3", "shape": "C1-C2-C3-C4 126°; C4-C5-C6-N7 -61°; C5-C6-N7-H22 -177°; C10-C11-N12-C13 57°; C2 on C3 axial; C6 on C5 equatorial; N12 on C11 axial", "delta_e_kcal_per_mol": 1.88}
{"conformer": "4", "shape": "C1-C2-C3-C4 -117°; C4-C5-C6-N7 180°; C5-C6-N7-H22 -12°; C10-C11-N12-C13 67°; C2 on C3 equatorial; C6 on C5 axial; N12 on C11 equatorial", "delta_e_kcal_per_mol": 1.91}
{"conformer": "5", "shape": "C1-C2-C3-C4 -137°; C4-C5-C6-N7 109°; C5-C6-N7-H22 3°; C10-C11-N12-C13 44°; C2 on C3 axial; C6 on C5 equatorial; N12 on C11 axial", "delta_e_kcal_per_mol": 2.07}

## C=C[C@H]1C[C@@H](C(N)=O)CC[C@H]1N(C)C

{"conformer": "1", "shape": "C1-C2-C3-C4 142°; C4-C5-C6-N7 -93°; C5-C6-N7-H22 173°; C10-C11-N12-C13 -167°; C2 on C3 equatorial; C6 on C5 equatorial; N12 on C11 axial", "delta_e_kcal_per_mol": 0.00}
{"conformer": "2", "shape": "C1-C2-C3-C4 116°; C4-C5-C6-N7 -116°; C5-C6-N7-H22 177°; C10-C11-N12-C13 -81°; C2 on C3 equatorial; C6 on C5 equatorial; N12 on C11 axial", "delta_e_kcal_per_mol": 0.20}
{"conformer": "3", "shape": "C1-C2-C3-C4 103°; C4-C5-C6-N7 -101°; C5-C6-N7-H22 179°; C10-C11-N12-C13 -174°", "delta_e_kcal_per_mol": 1.71}
{"conformer": "4", "shape": "C1-C2-C3-C4 123°; C4-C5-C6-N7 -107°; C5-C6-N7-H22 175°; C10-C11-N12-C13 82°; C2 on C3 equatorial; C6 on C5 equatorial; N12 on C11 axial", "delta_e_kcal_per_mol": 1.89}
{"conformer": "5", "shape": "C1-C2-C3-C4 2°; C4-C5-C6-N7 -79°; C5-C6-N7-H22 2°; C10-C11-N12-C13 61°", "delta_e_kcal_per_mol": 2.90}

## C=C[C@H]1C[C@@H](C(N)=O)CC[C@@H]1N(C)C

{"conformer": "1", "shape": "C1-C2-C3-C4 106°; C4-C5-C6-N7 -111°; C5-C6-N7-H22 1°; C10-C11-N12-C13 -61°; C2 on C3 equatorial; C6 on C5 equatorial; N12 on C11 equatorial", "delta_e_kcal_per_mol": 0.00}
{"conformer": "2", "shape": "C1-C2-C3-C4 110°; C4-C5-C6-N7 -116°; C5-C6-N7-H22 1°; C10-C11-N12-C13 150°; C2 on C3 equatorial; C6 on C5 equatorial; N12 on C11 equatorial", "delta_e_kcal_per_mol": 1.04}
{"conformer": "3", "shape": "C1-C2-C3-C4 104°; C4-C5-C6-N7 61°; C5-C6-N7-H22 -10°; C10-C11-N12-C13 -60°; C2 on C3 equatorial; C6 on C5 equatorial; N12 on C11 equatorial", "delta_e_kcal_per_mol": 1.42}
{"conformer": "4", "shape": "C1-C2-C3-C4 -114°; C4-C5-C6-N7 -112°; C5-C6-N7-H22 176°; C10-C11-N12-C13 64°; C2 on C3 equatorial; C6 on C5 equatorial; N12 on C11 equatorial", "delta_e_kcal_per_mol": 2.05}
{"conformer": "5", "shape": "C1-C2-C3-C4 -116°; C4-C5-C6-N7 60°; C5-C6-N7-H22 -175°; C10-C11-N12-C13 66°; C2 on C3 equatorial; C6 on C5 equatorial; N12 on C11 equatorial", "delta_e_kcal_per_mol": 3.18}